## Geometry and vibrations, computed (isolated molecules, Å, at the energy minimum)

### CC(C)C/C=C/CCN, C8H17N

26
CC(C)C/C=C/CCN
C 0.156 -0.200 -0.434
H -2.279 -1.426 -0.405
C -0.418 -1.113 0.603
H 1.084 1.145 0.861
H 3.348 2.083 -0.230
H 3.206 -0.223 -0.934
H -0.071 -0.805 1.594
C 0.873 0.895 -0.176
H -3.628 0.178 0.932
H 3.338 0.225 -2.482
C -1.950 -1.153 0.603
H -2.205 0.977 0.255
H -2.135 -1.972 2.593
H -0.047 -2.129 0.438
C 2.984 1.779 -1.214
C -2.447 -2.215 1.575
H -2.049 -3.199 1.328
C 1.451 1.805 -1.213
H -0.059 -0.447 -1.471
H 1.084 1.516 -2.201
H -2.228 0.506 1.954
H -3.535 -2.277 1.567
N 3.588 0.493 -1.539
H 3.357 2.516 -1.926
C -2.538 0.208 0.950
H 1.121 2.831 -1.029

Vibrational wavenumbers, cm⁻¹: 32, 61, 79, 89, 141, 222, 240, 254, 284, 288, 316, 359, 402, 422, 506, 543, 766, 835, 848, 884, 888, 911, 932, 960, 978, 996, 1015, 1038, 1077, 1119, 1141, 1153, 1202, 1205, 1243, 1259, 1302, 1325, 1333, 1367, 1372, 1389, 1390, 1400, 1406, 1421, 1481, 1482, 1494, 1500, 1501, 1510, 1516, 1668, 1721, 3010, 3014, 3017, 3025, 3028, 3039, 3057, 3067, 3091, 3097, 3102, 3110, 3116, 3120, 3122, 3491, 3574
Zero-point energy: 150.6 kcal/mol
Entropy at 298.15 K (vibrations below 60 cm^-1 counted as 60): 443.3 J/(mol K)
Rotational constants (GHz): 4.115, 0.561, 0.517

### CC(C)C/C=C/CCc1ccccc1, C14H20

34
CC(C)C/C=C/CCc1ccccc1
C 0.233 -0.558 -2.486
C -1.582 0.596 2.185
C 1.103 0.312 2.820
H 1.397 2.102 1.674
H -0.247 -2.462 -1.641
C -1.128 2.683 0.847
C -0.669 1.539 1.710
H 0.524 -1.050 0.246
C -1.162 -0.476 2.963
H -2.000 3.112 -1.066
H 2.152 0.207 3.061
C 1.239 -1.557 -0.401
C 0.676 1.381 2.038
H 2.545 -2.039 -2.796
H 0.278 1.992 -1.520
C -0.654 1.473 -1.309
C -1.674 2.226 -0.514
C -0.801 0.218 -1.734
H -2.633 0.702 1.943
H 1.118 0.067 -2.640
H 1.929 -3.560 -2.154
C 1.638 -2.626 -2.635
H 0.513 -1.455 3.888
C 0.185 -0.621 3.284
H -1.885 -1.195 3.323
H 2.115 -0.911 -0.494
H 1.553 -2.477 0.093
H -1.904 3.248 1.367
C 0.651 -1.850 -1.774
H 1.215 -2.863 -3.611
H -2.555 1.598 -0.368
H -0.151 -0.817 -3.477
H -0.292 3.366 0.685
H -1.728 -0.303 -1.507

Vibrational wavenumbers, cm⁻¹: 26, 32, 53, 65, 84, 126, 165, 199, 230, 256, 272, 311, 328, 360, 409, 411, 422, 441, 494, 531, 571, 628, 709, 755, 768, 790, 846, 857, 876, 903, 922, 933, 952, 968, 979, 985, 989, 1002, 1014, 1019, 1050, 1055, 1088, 1107, 1141, 1152, 1172, 1199, 1200, 1213, 1231, 1238, 1256, 1295, 1320, 1326, 1339, 1357, 1371, 1374, 1378, 1391, 1405, 1421, 1480, 1484, 1486, 1492, 1496, 1498, 1509, 1513, 1534, 1632, 1654, 1726, 3007, 3010, 3021, 3025, 3025, 3036, 3055, 3070, 3084, 3091, 3098, 3107, 3116, 3119, 3122, 3166, 3170, 3184, 3193, 3206
Zero-point energy: 190.4 kcal/mol
Entropy at 298.15 K (vibrations below 60 cm^-1 counted as 60): 506.7 J/(mol K)
Rotational constants (GHz): 0.874, 0.472, 0.354

### CC(C)C/C=C\CCc1ccccc1, C14H20

34
CC(C)C/C=C\CCc1ccccc1
C 0.408 0.483 -2.126
H -2.698 -1.630 -0.179
C -1.749 -1.969 0.237
H -0.864 -0.034 0.376
C -1.094 -0.862 1.051
H 1.118 -2.838 0.358
H 0.633 -0.500 2.275
C 0.224 -1.324 1.688
H 3.633 0.379 0.775
H 2.879 -1.608 -0.556
H -1.374 -0.099 -3.168
C -0.938 0.591 -2.458
H -1.752 3.242 -0.516
C 2.430 1.207 -0.800
H -2.769 1.667 -2.134
H -0.001 -2.129 2.395
H 3.007 0.777 -1.621
H -1.587 0.454 2.705
C 1.235 -1.814 0.695
H 0.636 3.041 0.070
C -1.151 2.464 -0.967
C 0.196 2.351 -0.640
C 0.993 1.359 -1.212
H -2.967 0.020 1.695
H 1.013 -0.294 -2.577
H -2.297 -1.157 2.826
H 1.977 0.723 1.252
H 2.853 2.190 -0.589
C 2.244 -1.111 0.171
C -1.723 1.581 -1.877
C -2.041 -0.355 2.131
H -1.115 -2.284 -0.591
H -1.950 -2.842 0.865
C 2.592 0.319 0.448

Vibrational wavenumbers, cm⁻¹: 33, 49, 55, 73, 79, 133, 161, 229, 240, 251, 289, 321, 353, 355, 396, 410, 428, 493, 537, 563, 589, 629, 710, 730, 765, 781, 840, 855, 860, 887, 919, 930, 958, 963, 977, 985, 1002, 1003, 1008, 1019, 1032, 1050, 1060, 1101, 1140, 1154, 1172, 1198, 1199, 1203, 1227, 1240, 1264, 1294, 1309, 1330, 1346, 1365, 1368, 1374, 1376, 1404, 1417, 1442, 1484, 1488, 1491, 1495, 1496, 1502, 1508, 1515, 1533, 1631, 1653, 1709, 3016, 3020, 3022, 3030, 3039, 3058, 3073, 3082, 3091, 3096, 3099, 3104, 3110, 3125, 3154, 3165, 3174, 3185, 3193, 3205
Zero-point energy: 190.8 kcal/mol
Entropy at 298.15 K (vibrations below 60 cm^-1 counted as 60): 500.8 J/(mol K)
Rotational constants (GHz): 0.763, 0.650, 0.458

### CC(C)C/C=C\CS(C)(=O)=O, C8H16O2S

27
CC(C)C/C=C\CS(C)(=O)=O
C 2.090 0.492 -1.473
O -3.983 -1.186 -0.413
H -0.499 -1.441 -0.596
S -2.745 -1.802 -0.036
H 3.177 -0.110 1.008
H 4.048 1.241 0.286
H -2.400 -0.291 1.740
H 3.029 1.505 1.703
H -1.610 -1.348 -1.967
H 2.995 0.818 -1.985
C -1.432 -1.006 -0.945
C 0.620 0.806 0.550
H -1.461 -1.811 1.942
C -0.601 1.247 -0.193
H -2.328 0.952 -1.331
H 2.172 -0.585 -1.306
H 0.632 -0.277 0.697
H 0.600 1.255 1.547
H 1.243 0.667 -2.135
H -0.765 2.319 -0.218
H -3.224 -1.802 2.224
C 1.924 1.219 -0.145
H 1.871 2.295 -0.342
O -2.573 -3.219 -0.179
C 3.114 0.953 0.767
C -2.409 -1.373 1.645
C -1.484 0.482 -0.842

Vibrational wavenumbers, cm⁻¹: 20, 29, 48, 86, 117, 194, 214, 225, 235, 262, 302, 326, 355, 358, 399, 426, 454, 486, 534, 562, 690, 745, 809, 851, 886, 925, 932, 941, 970, 978, 986, 997, 1014, 1065, 1132, 1150, 1175, 1202, 1203, 1256, 1268, 1291, 1304, 1349, 1371, 1376, 1378, 1407, 1422, 1433, 1455, 1462, 1465, 1491, 1496, 1503, 1511, 1517, 1708, 3017, 3023, 3026, 3029, 3062, 3063, 3070, 3098, 3103, 3113, 3118, 3138, 3145, 3169, 3177, 3186
Zero-point energy: 146.2 kcal/mol
Entropy at 298.15 K (vibrations below 60 cm^-1 counted as 60): 479.3 J/(mol K)
Rotational constants (GHz): 2.009, 0.408, 0.403

### C/C=C/CC(=O)OO, C5H8O3

16
C/C=C/CC(=O)OO
O 3.908 -0.480 0.034
H -2.733 -2.011 -0.172
H 0.625 0.659 1.567
C 1.857 0.510 -0.166
H -1.394 -0.579 1.492
H 0.596 2.047 0.471
C 0.598 0.956 0.521
O 2.118 0.627 -1.338
H -2.764 -0.637 -1.283
O 2.707 -0.063 0.705
H -3.645 -0.572 0.247
C -1.523 -0.355 0.438
C -0.609 0.396 -0.173
C -2.731 -0.923 -0.234
H 3.696 -0.200 -0.881
H -0.708 0.627 -1.228

Vibrational wavenumbers, cm⁻¹: 20, 71, 124, 205, 213, 268, 303, 343, 424, 473, 513, 640, 736, 800, 896, 922, 968, 983, 996, 1071, 1092, 1125, 1183, 1272, 1314, 1332, 1387, 1422, 1471, 1490, 1501, 1501, 1730, 1794, 3037, 3050, 3101, 3123, 3126, 3144, 3167, 3516
Zero-point energy: 79.8 kcal/mol
Entropy at 298.15 K (vibrations below 60 cm^-1 counted as 60): 389.3 J/(mol K)
Rotational constants (GHz): 5.276, 0.848, 0.825